Calculated positions (Å) and forces (eV/Å, ±0.009), distorted molecules. Atoms in the order of the SMILES, hydrogens last

## O=C/C(O)=C\C(=O)CCC(=O)O

Energy above the relaxed shape: 1.163 eV

atom x y z Fx Fy Fz
O1 -2.218 -1.467 3.304 0.369 0.520 0.391
C2 -1.680 -0.943 2.341 -0.908 -0.774 1.101
C3 -0.816 0.229 2.504 1.425 0.811 -0.401
O4 -0.572 0.628 3.775 -0.748 -0.931 -0.075
C5 -0.123 0.810 1.453 -0.354 1.106 5.063
C6 -0.285 0.540 0.120 -2.987 -3.678 -4.065
O7 -1.209 -0.181 -0.394 1.730 1.734 1.482
C8 0.736 1.051 -0.774 1.506 3.145 -2.058
C9 0.633 0.562 -2.251 1.926 0.135 0.094
C10 1.081 -0.883 -2.331 -0.408 -2.410 0.667
O11 1.631 -1.533 -1.429 -1.047 1.770 -2.328
O12 0.698 -1.530 -3.541 -0.636 5.202 1.593
H13 -1.851 -1.374 1.390 0.200 -0.032 -1.269
H14 -1.055 0.010 4.393 0.432 0.671 -1.023
H15 0.573 1.616 1.752 -0.351 -0.612 -0.289
H16 1.769 0.832 -0.409 -0.847 0.355 -0.065
H17 0.570 2.246 -0.752 0.667 -2.452 -0.106
H18 -0.348 0.660 -2.667 -0.514 -0.027 -0.135
H19 1.359 1.109 -2.950 -0.985 -0.415 1.115
H20 1.048 -2.346 -3.415 1.529 -4.118 0.307

## CC(=O)/C(C)=C\Cl

Energy above the relaxed shape: 1.543 eV

atom x y z Fx Fy Fz
C1 -1.734 -0.936 -0.538 -1.855 -1.554 3.883
C2 -0.990 0.091 0.278 3.421 -2.146 -2.843
O3 -1.473 0.885 0.979 -3.044 2.574 2.719
C4 0.539 0.244 0.154 -2.709 -4.030 -2.982
C5 1.036 1.298 0.933 5.934 2.086 -0.524
C6 1.234 -0.580 -0.675 4.924 2.791 1.039
Cl7 0.876 -1.838 -1.737 -0.340 -0.331 -0.129
H8 -1.661 -0.845 -1.547 0.594 0.431 -2.827
H9 -1.463 -1.996 -0.252 0.012 1.253 -0.319
H10 -2.812 -0.841 -0.268 0.730 0.083 -0.164
H11 0.711 2.282 0.674 -0.735 0.431 -0.129
H12 2.244 1.391 0.769 -2.642 -0.357 0.300
H13 0.954 1.137 1.954 -0.565 -0.184 1.914
H14 2.491 -0.287 -0.720 -3.726 -1.046 0.065